Geometry (computed, isolated molecules, Å, at the energy minimum)

16
C6H9N
H 0.249 -0.285 1.246
H -0.790 1.430 -1.100
H -1.011 -3.130 -0.327
H -2.341 -2.540 0.650
C -0.137 1.306 -0.237
H 1.601 0.831 -1.440
C -1.110 -0.995 -0.176
H -0.696 -2.498 1.292
C -1.296 -2.364 0.394
C 1.308 1.564 -0.689
H -1.671 -0.759 -1.076
N 2.971 1.399 1.328
H -0.411 2.068 0.495
C -0.318 -0.060 0.347
C 2.251 1.476 0.427
H 1.400 2.554 -1.134
SMILES: C/C=C/CCC#N

12
C4H7Cl
H -1.307 -1.875 -0.836
H -1.785 -0.389 -1.633
H 1.455 0.284 -0.734
H -0.088 0.993 1.847
H 1.677 1.754 0.225
H -0.078 -0.809 -1.508
C -1.029 -0.831 -0.983
C 0.038 0.538 0.873
Cl 2.636 -0.110 1.256
C 1.382 0.709 0.260
H -1.911 -0.144 0.902
C -0.991 -0.118 0.331
SMILES: C/C=C\CCl

18
C6H10O2
C 0.891 -0.713 0.518
C 0.827 -0.360 -1.936
H 1.662 -0.313 1.174
H 1.023 -1.421 -2.059
H 1.127 -1.739 0.250
H 0.534 1.185 -0.540
C 0.700 0.452 -3.183
H -0.089 0.058 -3.824
C 0.728 0.131 -0.700
H 0.472 1.491 -2.953
H -2.732 0.155 2.049
O -0.338 -0.807 1.272
H -1.970 -0.922 3.210
C -0.615 0.254 2.050
H 1.624 0.424 -3.761
H -2.022 0.835 3.528
O 0.097 1.222 2.137
C -1.918 0.069 2.768
SMILES: C/C=C/COC(C)=O

13
C4H8S
C -0.705 0.802 -1.391
H 0.636 0.293 2.325
C 0.768 0.080 1.264
H -0.546 0.382 -2.385
C -1.067 -0.283 -0.425
H 2.186 -1.250 -0.094
H 0.988 1.018 0.764
H 0.197 1.338 -1.106
H -0.809 -1.435 1.291
H -1.931 -0.879 -0.695
C -0.440 -0.597 0.712
H -1.516 1.526 -1.479
S 2.241 -0.994 1.217
SMILES: C/C=C\CS

17
C5H10OS
S 1.866 1.421 -0.618
C 1.305 -0.302 -0.828
H -0.212 -1.755 0.862
O 1.042 2.252 -1.529
H 0.145 1.509 1.029
H -0.743 0.133 -1.480
H 1.716 0.991 1.726
H 1.689 -0.568 -1.814
C -0.175 -0.440 -0.757
C 1.220 1.673 1.036
C -0.804 -1.195 0.145
H -2.584 -2.383 0.070
H -2.654 -1.060 1.217
H 1.448 2.702 1.299
H 1.820 -0.902 -0.076
H -2.788 -0.729 -0.513
C -2.289 -1.346 0.231
SMILES: C/C=C/C[S@](C)=O

17
C5H10OS
C -1.628 0.851 -0.793
S -1.819 0.710 0.986
H 1.601 0.552 -0.812
C 0.277 -1.075 0.932
H -0.926 1.659 -0.996
C 1.050 -1.416 -0.105
H -1.277 -0.095 -1.200
H -2.606 1.097 -1.196
O -2.044 2.084 1.493
H 2.805 -0.705 -1.092
C -0.079 0.311 1.350
C 1.735 -0.497 -1.063
H -0.023 0.428 2.432
H -0.151 -1.870 1.530
H 1.205 -2.475 -0.277
H 1.357 -0.651 -2.076
H 0.523 1.092 0.887
SMILES: C/C=C\C[S@](C)=O